Conformers (calculated, isolated molecules, atoms numbered as in the SMILES, hydrogens last, ±0.4 kJ/mol)

C=C/C=C(\C(=O)C(F)F)c1ccc(F)cc1:

| conformer | shape | relative energy (kJ/mol) |
| --- | --- | --- |
| 1 | C1-C2-C3-C4 -180°; C3-C4-C5-O6 38°; C4-C5-C7-F8 -90°; C3-C4-C10-C11 45° | 0.0 |
| 2 | C1-C2-C3-C4 -179°; C3-C4-C5-O6 39°; C4-C5-C7-F8 49°; C3-C4-C10-C11 -132° | 1.3 |
| 3 | C1-C2-C3-C4 180°; C3-C4-C5-O6 -72°; C4-C5-C7-F8 -72°; C3-C4-C10-C11 -35° | 4.4 |
| 4 | C1-C2-C3-C4 37°; C3-C4-C5-O6 -118°; C4-C5-C7-F8 -172°; C3-C4-C10-C11 -38° | 14.5 |

C=C/C=C(\C(=O)C(F)F)c1ccco1:

| conformer | shape | relative energy (kJ/mol) |
| --- | --- | --- |
| 1 | C1-C2-C3-C4 180°; C3-C4-C5-O6 35°; C4-C5-C7-F8 35°; C3-C4-C10-C11 26° | 0.0 |
| 2 | C1-C2-C3-C4 179°; C3-C4-C5-O6 46°; C4-C5-C7-F8 -98°; C3-C4-C10-C11 -163° | 0.3 |
| 3 | C1-C2-C3-C4 180°; C3-C4-C5-O6 -139°; C4-C5-C7-F8 -103°; C3-C4-C10-C11 179° | 2.4 |
| 4 | C1-C2-C3-C4 -179°; C3-C4-C5-O6 -46°; C4-C5-C7-F8 -162°; C3-C4-C10-C11 157° | 3.5 |
| 5 | C1-C2-C3-C4 -179°; C3-C4-C5-O6 -37°; C4-C5-C7-F8 102°; C3-C4-C10-C11 -29° | 4.0 |

C=C/C=C(/C(=O)C(F)F)c1ccncc1:

| conformer | shape | relative energy (kJ/mol) |
| --- | --- | --- |
| 1 | C1-C2-C3-C4 177°; C3-C4-C5-O6 -177°; C4-C5-C7-F8 58°; C3-C4-C10-C11 -57° | 0.0 |
| 2 | C1-C2-C3-C4 180°; C3-C4-C5-O6 180°; C4-C5-C7-F8 -59°; C3-C4-C10-C11 -91° | 2.1 |
| 3 | C1-C2-C3-C4 -180°; C3-C4-C5-O6 0°; C4-C5-C7-F8 -59°; C3-C4-C10-C11 -89° | 6.3 |
| 4 | C1-C2-C3-C4 178°; C3-C4-C5-O6 -176°; C4-C5-C7-F8 62°; C3-C4-C10-C11 123° | 8.8 |
| 5 | C1-C2-C3-C4 179°; C3-C4-C5-O6 -177°; C4-C5-C7-F8 -67°; C3-C4-C10-C11 123° | 8.8 |

C=C/C=C(/C(=O)C(N)=O)C1CCC1:

| conformer | shape | relative energy (kJ/mol) |
| --- | --- | --- |
| 1 | C1-C2-C3-C4 -180°; C3-C4-C5-O6 156°; C4-C5-C7-N8 163°; C5-C7-N8-H18 171°; C3-C4-C10-C11 33° | 0.0 |
| 2 | C1-C2-C3-C4 -179°; C3-C4-C5-O6 159°; C4-C5-C7-N8 161°; C5-C7-N8-H18 171°; C3-C4-C10-C11 -112° | 1.2 |
| 3 | C1-C2-C3-C4 -179°; C3-C4-C5-O6 33°; C4-C5-C7-N8 -166°; C5-C7-N8-H18 -170°; C3-C4-C10-C11 -143° | 3.5 |
| 4 | C1-C2-C3-C4 180°; C3-C4-C5-O6 -164°; C4-C5-C7-N8 -158°; C5-C7-N8-H18 -12°; C3-C4-C10-C11 55° | 5.5 |
| 5 | C1-C2-C3-C4 179°; C3-C4-C5-O6 -144°; C4-C5-C7-N8 -164°; C5-C7-N8-H18 -9°; C3-C4-C10-C11 -56° | 12.2 |

C=C/C=C(\C(=O)C(N)=O)C1CCC1:

| conformer | shape | relative energy (kJ/mol) |
| --- | --- | --- |
| 1 | C1-C2-C3-C4 -179°; C3-C4-C5-O6 -35°; C4-C5-C7-N8 166°; C5-C7-N8-H18 9°; C3-C4-C10-C11 132° | 0.0 |
| 2 | C1-C2-C3-C4 -177°; C3-C4-C5-O6 139°; C4-C5-C7-N8 164°; C5-C7-N8-H18 169°; C3-C4-C10-C11 122° | 4.8 |
| 3 | C1-C2-C3-C4 -178°; C3-C4-C5-O6 -39°; C4-C5-C7-N8 166°; C5-C7-N8-H18 172°; C3-C4-C10-C11 136° | 7.5 |
| 4 | C1-C2-C3-C4 179°; C3-C4-C5-O6 48°; C4-C5-C7-N8 -166°; C5-C7-N8-H18 -9°; C3-C4-C10-C11 -160° | 11.6 |

C=C/C=C(/C(=O)C(N)=O)c1ccco1:

| conformer | shape | relative energy (kJ/mol) |
| --- | --- | --- |
| 1 | C1-C2-C3-C4 -180°; C3-C4-C5-O6 167°; C4-C5-C7-N8 157°; C5-C7-N8-H19 171°; C3-C4-C10-C11 158° | 0.0 |
| 2 | C1-C2-C3-C4 -174°; C3-C4-C5-O6 28°; C4-C5-C7-N8 -163°; C5-C7-N8-H19 -10°; C3-C4-C10-C11 40° | 1.6 |
| 3 | C1-C2-C3-C4 -175°; C3-C4-C5-O6 -158°; C4-C5-C7-N8 -167°; C5-C7-N8-H19 -8°; C3-C4-C10-C11 47° | 2.0 |